Conformers, computed (gas phase, atoms numbered as in the SMILES, hydrogens last, ±0.4 kJ/mol)

**COC(=O)[C@@H](c1ccccc1)c1ccc(N)cc1**

conformer,shape,energy above the lowest (kJ/mol)
1,C1-O2-C3-O4 -1°; O2-C3-C5-C6 132°; C3-C5-C6-C7 68°; C3-C5-C12-C13 -39°; C14-C15-N16-H30 -156°,0.00
2,C1-O2-C3-O4 -1°; O2-C3-C5-C6 127°; C3-C5-C6-C7 68°; C3-C5-C12-C13 146°; C14-C15-N16-H30 156°,0.02
3,C1-O2-C3-O4 1°; O2-C3-C5-C6 104°; C3-C5-C6-C7 -145°; C3-C5-C12-C13 112°; C14-C15-N16-H30 -156°,0.07
4,C1-O2-C3-O4 0°; O2-C3-C5-C6 129°; C3-C5-C6-C7 77°; C3-C5-C12-C13 146°; C14-C15-N16-H30 -156°,0.25
5,C1-O2-C3-O4 3°; O2-C3-C5-C6 91°; C3-C5-C6-C7 62°; C3-C5-C12-C13 34°; C14-C15-N16-H30 27°,1.87

**C=CCBF**

conformer,shape,energy above the lowest (kJ/mol)
1,C1-C2-C3-B4 -119°; C2-C3-B4-F5 151°,0.00
2,C1-C2-C3-B4 103°; C2-C3-B4-F5 83°,1.03
3,C1-C2-C3-B4 180°; C2-C3-B4-F5 1°,6.83

11
C=CCBF conformer 1, 0.00 kJ/mol
C -1.475 -0.694 0.958
C -0.710 0.276 0.459
C 0.171 0.126 -0.743
B 1.689 0.359 -0.450
F 2.595 -0.272 -1.177
H -1.515 -1.671 0.494
H -2.081 -0.534 1.837
H -0.693 1.240 0.956
H 0.013 -0.835 -1.234
H -0.091 0.897 -1.482
H 2.097 1.110 0.383

11
C=CCBF conformer 2, 1.03 kJ/mol
C -0.557 0.490 -1.623
C 0.050 -0.346 -0.780
C 0.787 0.081 0.464
B -0.189 -0.238 1.646
F -0.228 -1.467 2.135
H -0.517 1.561 -1.478
H -1.099 0.122 -2.481
H -0.018 -1.414 -0.956
H 1.013 1.144 0.410
H 1.716 -0.482 0.558
H -0.959 0.549 2.104

11
C=CCBF conformer 3, 6.83 kJ/mol
C 1.316 0.819 1.222
C 0.171 0.339 0.737
C 0.018 -0.249 -0.640
B -1.393 -0.772 -1.040
F -2.408 -0.680 -0.196
H 1.373 1.232 2.219
H 2.225 0.813 0.635
H -0.713 0.367 1.363
H 0.720 -1.078 -0.790
H 0.314 0.476 -1.408
H -1.624 -1.267 -2.101

**O=C1N[C@@H](Cl)[C@@H]1B(O)O**

conformer,shape,energy above the lowest (kJ/mol)
1,C4-C6-B7-O8 46°; C6-B7-O8-H13 180°; C6-B7-O9-H14 5°; hydrogen bond O9-H···O1 2.28 Å,0.00
2,C4-C6-B7-O8 54°; C6-B7-O8-H13 2°; C6-B7-O9-H14 3°; hydrogen bond O9-H···O1 2.24 Å,12.04
3,C4-C6-B7-O8 162°; C6-B7-O8-H13 176°; C6-B7-O9-H14 -177°,20.30

14
O=C1N[C@@H](Cl)[C@@H]1B(O)O conformer 1, 0.00 kJ/mol
O -1.252 -0.941 -1.836
C -0.643 -0.967 -0.797
N -0.812 -1.652 0.378
C 0.249 -0.969 1.077
Cl 1.575 -2.035 1.613
C 0.522 -0.168 -0.216
B 0.280 1.394 -0.272
O 0.740 2.174 0.737
O -0.383 1.943 -1.321
H -1.499 -2.320 0.688
H -0.059 -0.404 1.951
H 1.476 -0.434 -0.671
H 0.539 3.103 0.594
H -0.731 1.277 -1.926

14
O=C1N[C@@H](Cl)[C@@H]1B(O)O conformer 2, 12.04 kJ/mol
O 0.526 -2.060 1.217
C 0.169 -1.375 0.295
N 0.341 -1.465 -1.065
C -0.201 -0.160 -1.342
Cl -1.615 -0.152 -2.429
C -0.515 -0.015 0.168
B 0.156 1.129 1.047
O 0.105 2.445 0.710
O 0.803 0.806 2.188
H 0.878 -2.095 -1.638
H 0.507 0.546 -1.767
H -1.586 -0.080 0.361
H -0.401 2.622 -0.081
H 0.833 -0.145 2.337

14
O=C1N[C@@H](Cl)[C@@H]1B(O)O conformer 3, 20.30 kJ/mol
O -1.437 1.569 -1.414
C -1.220 0.693 -0.629
N -1.821 0.326 0.552
C -0.940 -0.773 0.820
Cl -1.739 -2.377 0.803
C -0.165 -0.430 -0.472
B 1.306 0.110 -0.323
O 2.106 0.064 -1.420
O 1.664 0.609 0.895
H -2.619 0.685 1.049
H -0.395 -0.717 1.755
H -0.261 -1.188 -1.246
H 2.973 0.459 -1.323
H 2.549 0.968 0.955

**O=C1N[C@@H](Cl)[C@H]1B(O)O**

conformer,shape,energy above the lowest (kJ/mol)
1,C4-C6-B7-O8 121°; C6-B7-O8-H13 -2°; C6-B7-O9-H14 -179°; hydrogen bond O8-H···O1 2.22 Å,0.00
2,C4-C6-B7-O8 -46°; C6-B7-O8-H13 11°; C6-B7-O9-H14 -8°; hydrogen bond O9-H···O1 2.26 Å,7.31
3,C4-C6-B7-O8 87°; C6-B7-O8-H13 -178°; C6-B7-O9-H14 177°,23.45

14
O=C1N[C@@H](Cl)[C@H]1B(O)O conformer 1, 0.00 kJ/mol
O 1.271 -1.659 -1.207
C 0.298 -1.271 -0.614
N -0.558 -1.868 0.282
C -1.210 -0.629 0.648
Cl -0.803 -0.094 2.304
C -0.414 0.073 -0.481
B 0.542 1.309 -0.216
O 1.857 1.235 -0.537
O 0.014 2.457 0.273
H -0.443 -2.709 0.825
H -2.291 -0.634 0.586
H -1.046 0.275 -1.348
H 2.105 0.374 -0.893
H 0.677 3.143 0.377

14
O=C1N[C@@H](Cl)[C@H]1B(O)O conformer 2, 7.31 kJ/mol
O 2.341 0.304 -0.640
C 1.371 0.361 0.067
N 0.934 1.269 1.001
C -0.314 0.596 1.252
Cl -1.758 1.547 0.775
C 0.126 -0.506 0.259
B -0.624 -0.867 -1.102
O -1.964 -1.018 -1.221
O 0.132 -1.110 -2.197
H 1.252 2.190 1.255
H -0.486 0.306 2.283
H 0.376 -1.437 0.773
H -2.450 -0.721 -0.451
H 1.064 -0.916 -2.056

14
O=C1N[C@@H](Cl)[C@H]1B(O)O conformer 3, 23.45 kJ/mol
O -0.337 2.281 -1.327
C -0.500 1.485 -0.448
N -1.610 1.135 0.295
C -0.924 0.192 1.126
Cl -1.535 -1.493 0.988
C 0.380 0.505 0.341
B 1.024 -0.705 -0.447
O 0.586 -0.946 -1.709
O 1.985 -1.414 0.208
H -2.579 1.402 0.248
H -0.924 0.408 2.188
H 1.119 1.014 0.958
H 0.977 -1.699 -2.152
H 2.338 -2.166 -0.268

**CC(=O)CC(=C=O)[N+](=O)[O-]**

conformer,shape,energy above the lowest (kJ/mol)
1,C1-C2-C4-C5 -151°; C2-C4-C5-C6 -105°; C4-C5-N8-O9 3°,0.00
2,C1-C2-C4-C5 -156°; C2-C4-C5-C6 -104°; C4-C5-N8-O9 3°,0.04

15
CC(=O)CC(=C=O)[N+](=O)[O-] conformer 1, 0.00 kJ/mol
C -1.102 1.500 -1.490
C -0.795 0.203 -0.801
O -0.939 -0.877 -1.320
C -0.291 0.316 0.640
C 0.609 -0.810 1.000
C 0.295 -1.851 1.769
O -0.015 -2.717 2.458
N 1.886 -0.914 0.370
O 2.193 -0.020 -0.407
O 2.584 -1.883 0.654
H -0.164 2.027 -1.666
H -1.601 1.312 -2.435
H -1.719 2.135 -0.855
H 0.224 1.265 0.789
H -1.166 0.315 1.293

15
CC(=O)CC(=C=O)[N+](=O)[O-] conformer 2, 0.04 kJ/mol
C 1.358 1.979 -0.154
C 0.632 0.824 0.474
O 0.213 0.839 1.605
C 0.459 -0.411 -0.413
C -0.696 -1.245 0.007
C -0.630 -2.398 0.670
O -0.517 -3.401 1.220
N -2.024 -0.750 -0.165
O -2.145 0.334 -0.716
O -2.947 -1.449 0.245
H 2.260 1.636 -0.662
H 0.709 2.426 -0.908
H 1.606 2.718 0.600
H 1.382 -0.991 -0.349
H 0.340 -0.110 -1.454

**C=C[C@@H](N/C=C/CC#N)SC**

conformer,shape,energy above the lowest (kJ/mol)
1,C1-C2-C3-N4 -10°; C2-C3-N4-C5 -80°; C3-N4-C5-C6 17°; C5-C6-C7-C8 -116°; C2-C3-S10-C11 -55°,0.00
2,C1-C2-C3-N4 124°; C2-C3-N4-C5 -70°; C3-N4-C5-C6 -12°; C5-C6-C7-C8 -3°; C2-C3-S10-C11 173°,2.49
3,C1-C2-C3-N4 -19°; C2-C3-N4-C5 -173°; C3-N4-C5-C6 147°; C5-C6-C7-C8 123°; C2-C3-S10-C11 -64°,3.16
4,C1-C2-C3-N4 -18°; C2-C3-N4-C5 -175°; C3-N4-C5-C6 147°; C5-C6-C7-C8 -115°; C2-C3-S10-C11 -64°,3.28
5,C1-C2-C3-N4 143°; C2-C3-N4-C5 -75°; C3-N4-C5-C6 13°; C5-C6-C7-C8 3°; C2-C3-S10-C11 -51°,4.78